Isomers (calculated, isolated molecules, 298.15 K):

C6H8N2O3 (±0.9 kJ/mol):

isomer	enthalpy above the lowest of these (kJ/mol)
N#CCN[C@@H](C(=O)O)[C@@H]1CO1	1
N#CCN[C@@H](C(=O)O)[C@H]1CO1	0

C8H13F3N2O2 (±1 kJ/mol):

isomer	enthalpy above the lowest of these (kJ/mol)
ON[C@@H]1CC[C@@H]2NCC[C@]21OC(F)(F)F	35
ON[C@@H]1CC[C@H]2NCC[C@]12OC(F)(F)F	34
ON[C@@H]1CC[C@H]2NCC[C@@]12OC(F)(F)F	2
ON[C@@H]1CC[C@@H]2NCC[C@@]21OC(F)(F)F	0

C11H22N2 (±1 kJ/mol):

isomer	enthalpy above the lowest of these (kJ/mol)
C1CCN[C@@H]2NCCCC[C@H]2CC1	8
C1CCN[C@@H]2NCCCC[C@@H]2CC1	0

C21H36NP (±1.4 kJ/mol):

isomer	enthalpy above the lowest of these (kJ/mol)
C[P@@](C/C=C/[C@@H]1CN[C@@H]2CCCC[C@H]12)[C@@H]1C[C@H]2CCCC[C@H]2C1	19
C[P@@](C/C=C/[C@@H]1CN[C@H]2CCCC[C@@H]12)C1C[C@@H]2CCCC[C@H]2C1	8
C[P@@](C/C=C/[C@@H]1CN[C@@H]2CCCC[C@@H]12)C1C[C@H]2CCCC[C@@H]2C1	4
C[P@@](C/C=C/[C@H]1CN[C@@H]2CCCC[C@@H]12)C1C[C@@H]2CCCC[C@H]2C1	0

C7H13N3OS (±2 kJ/mol):

isomer	enthalpy above the lowest of these (kJ/mol)
C[C@@H]1C[C@@]2(/C=N/O)CNN[C@H]2S1	196
C[C@@H](Oc1nnns1)C(C)(C)C	80
CCOCCc1n[nH]nc1SC	75
C[C@@H](NN)c1csnc1CCO	68
N/C(=N\O)[C@@]12CCS[C@@H]1CCN2	56
CCOc1nnc(C)n1CSC	19
CN(C)C(C)(C)Oc1ncns1	0

C17H25NO3Si (±1.3 kJ/mol):

isomer	enthalpy above the lowest of these (kJ/mol)
C[Si](C)(COC(=O)c1ccccc1)[C@@H]1C[C@H]2OCC[C@@H]2CN1	23
C[Si](C)(COC(=O)c1ccccc1)[C@@H]1C[C@@H]2OCC[C@H]2CN1	10
C[Si](C)(COC(=O)c1ccccc1)[C@@H]1C[C@@H]2OCC[C@@H]2CN1	9
C[Si](C)(COC(=O)c1ccccc1)[C@@H]1C[C@H]2OCC[C@H]2CN1	0

C8H18BrN (±1.9 kJ/mol):

isomer	enthalpy above the lowest of these (kJ/mol)
CC(C)[C@@H](Br)CCN(C)C	28
CC(C)CC[C@@H](Br)N(C)C	5
CN(C)[C@@H](Br)CC(C)(C)C	0

C10H21B2NO6S (±1.3 kJ/mol):

isomer	enthalpy above the lowest of these (kJ/mol)
CO[C@@]1(B(O)O)[C@H](B(O)O)NCCC[C@@H]2COCS[C@@H]21	40
CO[C@@]1(B(O)O)[C@@H](B(O)O)NCCC[C@@H]2COCS[C@H]21	36
CO[C@@]1(B(O)O)[C@@H](B(O)O)NCCC[C@@H]2COCS[C@@H]21	35
CO[C@@]1(B(O)O)[C@@H](B(O)O)NCCC[C@H]2COCS[C@H]21	0